**Conformers (calculated, gas phase, atoms numbered as in the SMILES, hydrogens last, machine-learned potential, ±0.4 kJ/mol)**

CC(C)[C@H]1CC[C@H]2[C@H]3CCCCN[C@H]3CC[C@@H](C)[C@@H]2SC1

conformer	shape	ΔE (kJ/mol)
1	C1-C2-C4-C5 -178°	0.00
2	C1-C2-C4-C5 -51°	1.61
3	C1-C2-C4-C5 171°	1.97
4	C1-C2-C4-C5 61°	3.61
5	C1-C2-C4-C5 59°	12.59

CC(C)[C@H]1CC[C@H]2[C@@H]3CCCCN[C@H]3CC[C@H](C)[C@H]2SC1

conformer	shape	ΔE (kJ/mol)
1	C1-C2-C4-C5 166°	0.00
2	C1-C2-C4-C5 72°	9.13
3	C1-C2-C4-C5 72°	9.87
4	C1-C2-C4-C5 -59°	10.20
5	C1-C2-C4-C5 -180°	10.51